Enthalpies of isomers, calculated (isolated molecules, 298.15 K)

C8H11NO (±0.5 kcal/mol):

isomer: enthalpy above the lowest of these (kcal/mol)
C#CCN(C)/C=C/C(C)=O: 48.7
NC[C@@H]1C[C@@H]1c1ccco1: 26.2
CCCOc1ccncc1: 0.0

C6H10BrNO3 (±0.5 kcal/mol):

CC(=O)O[C@@H]1CN(Br)CCO1: 53.0
CO/C(CBr)=N/CCC(=O)O: 31.0
NC(=O)CC[C@@H](Br)CC(=O)O: 0.0

C12H15NO4 (±0.7 kcal/mol):

COc1ccc(CC(=O)OC(=O)CCN)cc1: 11.2
COC(=O)CC(=O)O[C@@H](C)Cc1ccncc1: 0.0

C6H13NO (±0.4 kcal/mol):

CO/C=C(\C)N(C)C: 35.1
CCC/C(CC)=N\O: 30.3
CC1CCN(O)CC1: 29.7
CC(C)[N@@]1C[C@@H]1CO: 26.5
C/C(=C/N(C)C)CO: 25.2
CC(C)[C@@H]1N[C@H]1CO: 23.1
C=C[C@@H](N)CCCO: 16.6
C/N=C(\C)CCCO: 12.4
NCCCCCC=O: 8.4
CC[C@@H]1C[C@H](N)CO1: 6.9
OCN1CCCCC1: 5.3
CC(=N)OCC(C)C: 0.0

C6H8F3NO2 (±0.5 kcal/mol):

NCCC(=O)/C=C/OC(F)(F)F: 7.7
NC/C=C/C(=O)OCC(F)(F)F: 0.0

C10H15NS (±0.2 kcal/mol):

C=C[C@@H](S/C=C/CC#N)C(C)C: 0.4
C=C[C@@H](S/C=C\CC#N)C(C)C: 0.0

C7H15N3 (±0.2 kcal/mol):

C1CC[C@@H]2NNC[C@H]2NC1: 1.8
C1CC[C@@H]2NNC[C@@H]2NC1: 0.0

C8H11Cl (±0.19 kcal/mol):

Cl/C=C/C=C\C1CCC1: 1.7
Cl/C=C\C=C/C1CCC1: 1.4
Cl/C=C/C=C/C1CCC1: 0.5
Cl/C=C\C=C\C1CCC1: 0.0